Geometry and vibrations, computed (isolated molecules, Å, at the energy minimum)

**CC(C)(C)[C@@H](CF)CCF, C8H16F2**

Harmonic vibrations (cm^-1): 42, 61, 115, 126, 200, 223, 250, 265, 285, 299, 306, 341, 367, 396, 444, 456, 537, 666, 707, 825, 884, 913, 949, 953, 960, 963, 1011, 1041, 1043, 1081, 1084, 1141, 1158, 1215, 1245, 1259, 1269, 1290, 1307, 1350, 1372, 1397, 1404, 1408, 1422, 1427, 1436, 1479, 1488, 1490, 1498, 1511, 1515, 1526, 1529, 1544, 3022, 3027, 3030, 3036, 3058, 3071, 3076, 3099, 3103, 3106, 3109, 3111, 3117, 3124, 3129, 3132
Zero-point energy: 6.312 eV
Entropy at 298.15 K (vibrations below 60 cm^-1 counted as 60): 442.3 J/(mol K)
Rotational constants (GHz): 1.713, 0.891, 0.749

26
CC(C)(C)[C@@H](CF)CCF C8H16F2
H 0.584 1.171 0.844
H 2.508 -0.247 -1.877
H -0.517 -0.617 -2.294
H -0.761 -1.856 -1.068
H -1.283 2.317 0.056
C -0.008 -1.246 -1.566
H -2.616 1.195 1.464
H -1.607 -0.942 0.791
H -0.339 -0.756 1.994
C -0.973 -0.212 1.296
C 1.567 -1.366 0.357
C -1.883 0.692 2.092
C -0.944 1.478 -0.550
H 0.911 -2.095 0.830
H 1.371 1.076 -2.063
C 0.799 -0.417 -0.566
F -2.088 0.839 -1.035
F -1.134 1.681 2.730
H 2.310 -1.918 -0.220
H 2.430 1.019 -0.650
C 1.832 0.413 -1.332
H -0.406 1.867 -1.412
H 2.090 -0.815 1.141
H 0.661 -1.918 -2.106
H -2.405 0.132 2.867
C -0.097 0.527 0.277

**CS[C@@]1(C)C[C@@H](S(N)(=O)=O)C[C@H]1C(=O)Oc1nnc(CCO)o1, C12H19N3O6S2**

Harmonic vibrations (cm^-1): 22, 25, 26, 38, 46, 56, 66, 79, 104, 121, 129, 150, 172, 178, 190, 209, 223, 234, 242, 253, 268, 277, 305, 319, 345, 360, 374, 405, 426, 456, 466, 479, 522, 532, 546, 551, 564, 598, 627, 657, 669, 698, 709, 739, 754, 773, 824, 842, 881, 897, 922, 937, 942, 955, 966, 978, 993, 999, 1015, 1019, 1069, 1074, 1076, 1085, 1099, 1110, 1120, 1137, 1154, 1175, 1184, 1212, 1220, 1228, 1239, 1269, 1279, 1295, 1315, 1332, 1351, 1358, 1364, 1403, 1408, 1408, 1416, 1429, 1444, 1479, 1480, 1484, 1487, 1496, 1498, 1513, 1513, 1592, 1613, 1659, 1854, 3031, 3033, 3036, 3053, 3059, 3067, 3074, 3080, 3100, 3110, 3115, 3121, 3138, 3145, 3145, 3164, 3551, 3667, 3776
Zero-point energy: 8.960 eV
Entropy at 298.15 K (vibrations below 60 cm^-1 counted as 60): 687.9 J/(mol K)
Rotational constants (GHz): 0.570, 0.091, 0.086

42
CS[C@@]1(C)C[C@@H](S(N)(=O)=O)C[C@H]1C(=O)Oc1nnc(CCO)o1 C12H19N3O6S2
N 3.442 1.801 -1.737
H -3.742 -2.061 -0.039
C -1.556 -0.888 1.928
C -3.059 -1.138 1.833
O 1.061 -0.416 0.830
C -2.144 -0.613 -0.418
C 4.687 3.036 0.034
H 5.035 2.446 0.883
C 5.813 3.202 -0.980
H 6.643 3.718 -0.503
H -2.107 -4.272 2.361
H -1.598 0.743 -2.030
C -1.316 0.028 0.737
O 2.357 2.256 0.125
S -1.369 -2.137 -1.071
H -3.128 -0.113 -2.265
O -3.037 -2.586 3.970
H -3.465 -4.439 1.371
C -2.487 0.368 -1.528
S -3.580 -2.622 2.649
H -4.228 -0.391 0.163
O 0.309 1.338 -0.386
H 4.371 4.010 0.413
N 2.144 1.280 -1.851
O 6.314 1.966 -1.434
C 3.520 2.356 -0.575
C 0.136 0.226 0.447
H -3.020 1.223 -1.108
H -1.259 -0.454 2.878
H -0.613 -0.986 -3.068
H -0.998 -1.811 1.775
C -3.413 -1.093 0.335
C -0.150 -1.554 -2.266
N -2.816 -3.807 1.815
H 0.656 -0.981 -1.817
H 5.465 3.816 -1.814
O -4.982 -2.769 2.414
H 0.275 -2.463 -2.685
H 5.612 1.553 -1.949
H -1.747 1.017 0.922
H -3.606 -0.369 2.381
C 1.579 1.578 -0.741

**C1CC[C@@H]2NC[C@@H]3CCNC[C@@H]3[C@H]2C1, C12H22N2**

Harmonic vibrations (cm^-1): 84, 86, 158, 177, 225, 269, 296, 327, 344, 371, 376, 402, 435, 455, 479, 498, 523, 549, 651, 671, 780, 796, 812, 830, 855, 868, 879, 902, 912, 923, 954, 962, 992, 1013, 1020, 1036, 1060, 1071, 1087, 1092, 1116, 1123, 1140, 1151, 1177, 1184, 1191, 1209, 1229, 1245, 1260, 1276, 1285, 1297, 1307, 1317, 1326, 1343, 1348, 1358, 1366, 1370, 1379, 1380, 1386, 1396, 1402, 1408, 1410, 1424, 1483, 1484, 1490, 1493, 1494, 1495, 1499, 1502, 1504, 1507, 2878, 2930, 2984, 3004, 3005, 3014, 3016, 3019, 3021, 3023, 3026, 3028, 3065, 3065, 3074, 3076, 3078, 3081, 3090, 3097, 3508, 3519
Zero-point energy: 9.148 eV
Entropy at 298.15 K (vibrations below 60 cm^-1 counted as 60): 437.6 J/(mol K)
Rotational constants (GHz): 1.150, 0.556, 0.432

36
C1CC[C@@H]2NC[C@@H]3CCNC[C@@H]3[C@H]2C1 C12H22N2
C 0.555 2.536 -0.395
C 0.339 0.517 1.115
H 2.622 3.052 -0.794
H -1.742 -3.369 -0.083
H -1.921 -0.924 0.597
H -1.333 -3.776 -1.740
H 2.113 3.319 0.866
H 0.642 -0.285 -0.870
H -2.707 -1.690 -1.625
C 0.589 -1.944 0.488
C -1.727 1.680 0.285
C 0.317 -3.003 -0.575
H 2.666 0.749 -0.379
H 0.906 -2.771 -1.468
C -1.376 -0.624 -0.319
N 2.607 1.364 0.424
C 2.021 2.637 0.015
N -1.814 0.686 -0.777
H -1.117 -1.361 -2.302
H 1.654 -1.921 0.716
H 0.074 -2.218 1.416
H -0.178 0.178 2.023
H -2.135 2.623 -0.083
C -0.274 1.864 0.698
H -2.766 0.624 -1.115
H -0.257 2.517 1.578
H 0.154 3.534 -0.593
H 1.865 1.384 2.347
C 1.815 0.731 1.470
C 0.109 -0.561 0.047
H 0.466 1.970 -1.324
C -1.159 -3.044 -0.950
H 0.648 -3.982 -0.223
C -1.639 -1.667 -1.392
H -2.311 1.381 1.171
H 2.294 -0.206 1.751

**C1CC[C@@H]2NC[C@@H]3CCNC[C@H]3[C@H]2C1, C12H22N2**

Harmonic vibrations (cm^-1): 83, 89, 143, 176, 204, 229, 255, 266, 343, 355, 379, 394, 419, 445, 458, 493, 533, 554, 617, 688, 744, 792, 809, 822, 844, 872, 903, 910, 920, 934, 958, 969, 977, 1018, 1041, 1062, 1082, 1093, 1102, 1113, 1129, 1141, 1143, 1160, 1180, 1183, 1186, 1204, 1226, 1245, 1257, 1276, 1285, 1297, 1312, 1323, 1331, 1337, 1342, 1355, 1364, 1369, 1378, 1379, 1385, 1386, 1400, 1404, 1416, 1431, 1480, 1485, 1490, 1490, 1492, 1501, 1503, 1508, 1512, 1517, 2930, 2953, 2984, 2993, 3002, 3016, 3022, 3026, 3027, 3030, 3038, 3044, 3064, 3070, 3071, 3077, 3077, 3083, 3090, 3096, 3501, 3535
Zero-point energy: 9.151 eV
Entropy at 298.15 K (vibrations below 60 cm^-1 counted as 60): 443.9 J/(mol K)
Rotational constants (GHz): 1.304, 0.493, 0.393

36
C1CC[C@@H]2NC[C@@H]3CCNC[C@H]3[C@H]2C1 C12H22N2
H 3.021 -1.481 -1.719
H -0.703 1.378 -2.172
C -0.086 -0.018 1.611
H -1.555 1.867 0.141
H 0.685 -0.874 -3.539
N -2.829 0.855 1.503
H 1.951 -0.039 -0.202
H -3.597 1.506 1.416
C 0.196 1.068 -1.637
H 1.570 -2.419 -2.013
H 0.499 0.902 1.491
H -1.457 -0.812 3.058
H -0.550 -0.936 -1.605
H -2.677 0.700 -0.570
C 0.878 -1.212 1.759
H 2.383 -0.570 -3.806
C -2.017 1.205 2.663
H -2.663 1.263 3.539
H 2.297 1.293 -2.143
H -1.466 -1.144 0.457
C -0.057 -0.254 -0.903
C 1.941 -1.404 -1.850
H 1.777 -0.885 2.288
N 1.283 -1.838 0.495
H 0.418 1.856 -0.913
C 1.318 -0.853 -0.573
H 1.219 1.574 -3.487
C 1.382 0.936 -2.619
H 0.408 -1.979 2.376
C -0.955 0.137 2.856
H -1.528 2.185 2.540
H -0.333 0.374 3.723
H 0.618 -2.562 0.247
C -0.943 -0.186 0.357
C -2.025 0.884 0.286
C 1.594 -0.513 -3.056

**CC(=O)Nc1csc(S)n1, C5H6N2OS2**

Harmonic vibrations (cm^-1): 25, 61, 88, 133, 148, 214, 223, 290, 330, 354, 470, 510, 538, 553, 627, 665, 684, 732, 750, 879, 909, 968, 1000, 1033, 1059, 1103, 1170, 1249, 1336, 1408, 1462, 1480, 1497, 1562, 1596, 1756, 2714, 3058, 3138, 3158, 3300, 3650
Zero-point energy: 2.968 eV
Entropy at 298.15 K (vibrations below 60 cm^-1 counted as 60): 431.5 J/(mol K)
Rotational constants (GHz): 2.703, 0.488, 0.415

16
CC(=O)Nc1csc(S)n1 C5H6N2OS2
C -0.388 -0.499 -0.353
H -1.720 -0.240 -4.046
S -2.185 -1.434 -3.665
H 0.479 1.338 -0.381
S -1.647 -2.595 -0.937
H 1.450 2.621 1.170
N -0.803 -0.281 -1.645
H 1.343 2.083 2.860
C -1.478 -1.310 -2.070
H 2.685 1.552 1.854
H -0.521 -2.048 1.197
C -0.740 -1.688 0.210
C 0.852 0.550 1.485
C 1.623 1.792 1.852
O 0.708 -0.381 2.252
N 0.342 0.541 0.216